# Vibrations, computed (isolated molecules, harmonic)

## CC(=O)NCO[SiH2]S, C3H9NO2SSi

Harmonic vibrations (cm^-1): 8, 44, 54, 102, 121, 170, 245, 282, 351, 389, 444, 514, 533, 577, 626, 668, 766, 780, 807, 874, 897, 982, 1009, 1061, 1104, 1125, 1162, 1281, 1347, 1407, 1442, 1480, 1494, 1510, 1547, 1747, 2276, 2290, 2701, 3060, 3076, 3139, 3145, 3152, 3659
Zero-point energy: 79.3 kcal/mol
Entropy at 298.15 K (vibrations below 60 cm^-1 counted as 60): 431.7 J/(mol K)
Rotational constants (GHz): 2.365, 0.903, 0.769

## CCO[C@H]1C[C@H](C(=O)[C@H](OC)Oc2cnncn2)c2n[nH]cc21, C14H17N5O4

Harmonic vibrations (cm^-1): 7, 17, 33, 48, 59, 72, 79, 91, 95, 111, 130, 155, 177, 204, 214, 237, 258, 261, 298, 308, 338, 365, 384, 402, 409, 501, 507, 524, 535, 558, 575, 628, 648, 655, 708, 714, 750, 755, 795, 817, 825, 838, 887, 913, 918, 920, 960, 972, 984, 990, 996, 1025, 1042, 1048, 1059, 1061, 1068, 1113, 1136, 1158, 1165, 1184, 1187, 1188, 1193, 1206, 1207, 1244, 1248, 1282, 1289, 1308, 1314, 1327, 1329, 1341, 1371, 1378, 1404, 1408, 1416, 1442, 1461, 1470, 1474, 1480, 1483, 1492, 1502, 1508, 1510, 1519, 1533, 1588, 1611, 1629, 1795, 2988, 2991, 3028, 3031, 3050, 3051, 3065, 3089, 3108, 3131, 3136, 3137, 3163, 3203, 3207, 3272, 3683
Zero-point energy: 198.9 kcal/mol
Entropy at 298.15 K (vibrations below 60 cm^-1 counted as 60): 640.0 J/(mol K)
Rotational constants (GHz): 0.385, 0.159, 0.144

## CCO[C@H]1C[C@H](C(=O)[C@@H](OC)Oc2cnncn2)c2n[nH]cc21, C14H17N5O4

Harmonic vibrations (cm^-1): 22, 24, 30, 52, 63, 66, 74, 90, 106, 116, 146, 156, 173, 192, 215, 219, 251, 253, 313, 326, 350, 350, 386, 397, 432, 463, 502, 517, 557, 563, 602, 632, 640, 661, 686, 701, 748, 791, 796, 816, 828, 838, 870, 904, 918, 934, 952, 972, 984, 985, 992, 1035, 1052, 1057, 1060, 1074, 1085, 1112, 1132, 1151, 1165, 1180, 1186, 1191, 1197, 1206, 1226, 1244, 1260, 1275, 1281, 1300, 1308, 1327, 1335, 1347, 1360, 1368, 1383, 1406, 1408, 1438, 1450, 1470, 1476, 1481, 1485, 1492, 1502, 1507, 1509, 1521, 1532, 1590, 1612, 1615, 1788, 2982, 3020, 3023, 3026, 3028, 3051, 3055, 3080, 3104, 3131, 3137, 3140, 3157, 3204, 3207, 3265, 3678
Zero-point energy: 198.9 kcal/mol
Entropy at 298.15 K (vibrations below 60 cm^-1 counted as 60): 639.5 J/(mol K)
Rotational constants (GHz): 0.400, 0.168, 0.138

## CCO[C@H]1C[C@@H](C(=O)[C@H](OC)Oc2cnncn2)c2n[nH]cc21, C14H17N5O4

Harmonic vibrations (cm^-1): 12, 26, 36, 49, 63, 68, 74, 90, 106, 116, 150, 159, 168, 183, 214, 243, 250, 295, 321, 325, 342, 369, 381, 387, 434, 466, 513, 520, 532, 562, 601, 636, 649, 664, 683, 706, 754, 791, 795, 815, 827, 844, 861, 898, 917, 919, 936, 976, 984, 990, 1001, 1026, 1052, 1059, 1061, 1071, 1089, 1113, 1136, 1147, 1163, 1177, 1185, 1190, 1192, 1210, 1226, 1235, 1257, 1274, 1280, 1307, 1310, 1328, 1330, 1343, 1362, 1365, 1382, 1406, 1410, 1438, 1451, 1469, 1474, 1480, 1482, 1492, 1501, 1506, 1509, 1520, 1532, 1591, 1611, 1616, 1794, 2980, 3016, 3017, 3020, 3023, 3050, 3063, 3080, 3100, 3130, 3137, 3143, 3159, 3203, 3209, 3265, 3675
Zero-point energy: 198.9 kcal/mol
Entropy at 298.15 K (vibrations below 60 cm^-1 counted as 60): 636.4 J/(mol K)
Rotational constants (GHz): 0.432, 0.178, 0.153

## CCO[C@H]1C[C@@H](C(=O)[C@@H](OC)Oc2cnncn2)c2n[nH]cc21, C14H17N5O4

Harmonic vibrations (cm^-1): 6, 18, 31, 40, 46, 70, 83, 101, 114, 131, 138, 153, 174, 192, 221, 242, 278, 294, 316, 330, 354, 384, 385, 412, 454, 475, 496, 514, 538, 546, 571, 645, 651, 662, 702, 710, 751, 790, 796, 803, 823, 844, 851, 906, 915, 918, 925, 968, 978, 982, 991, 1016, 1035, 1047, 1057, 1059, 1066, 1101, 1112, 1143, 1158, 1181, 1187, 1190, 1197, 1208, 1224, 1233, 1248, 1277, 1282, 1312, 1324, 1329, 1336, 1346, 1367, 1368, 1399, 1400, 1414, 1418, 1452, 1470, 1474, 1479, 1481, 1497, 1504, 1505, 1508, 1514, 1519, 1587, 1611, 1613, 1802, 3010, 3032, 3039, 3049, 3067, 3070, 3080, 3094, 3109, 3118, 3127, 3144, 3161, 3199, 3207, 3262, 3680
Zero-point energy: 199.0 kcal/mol
Entropy at 298.15 K (vibrations below 60 cm^-1 counted as 60): 631.6 J/(mol K)
Rotational constants (GHz): 0.344, 0.223, 0.169